**Calculated isomers (gas phase, 298.15 K)**

C7H12O4S (±2 kJ/mol)

{"isomer": "CC(=O)OC[C@@H](C)OC(=O)CS", "enthalpy_above_the_lowest_of_these_kj_per_mol": 0.0}
{"isomer": "C=C[C@@H](OC/C=C\\O)S(C)(=O)=O", "enthalpy_above_the_lowest_of_these_kj_per_mol": 244.3}

C8H9FN4O5 (±1.2 kJ/mol)

{"isomer": "CO[C@@H](O)[C@H](F)ON(C#Cc1cnon1)C(N)=O", "enthalpy_above_the_lowest_of_these_kj_per_mol": 0.0}
{"isomer": "CO[C@@H](O)[C@@H](F)ON(C#Cc1cnon1)C(N)=O", "enthalpy_above_the_lowest_of_these_kj_per_mol": 4.5}

C16H19F3N2O2 (±1.4 kJ/mol)

{"isomer": "FC(F)(F)[C@@H](c1ccccc1)[C@@]12CC[C@H]3NCO[C@H]3[C@@H]1NCO2", "enthalpy_above_the_lowest_of_these_kj_per_mol": 0.0}
{"isomer": "FC(F)(F)[C@@H](c1ccccc1)[C@@]12CC[C@@H]3NCO[C@@H]3[C@@H]1NCO2", "enthalpy_above_the_lowest_of_these_kj_per_mol": 10.8}
{"isomer": "FC(F)(F)[C@@H](c1ccccc1)[C@@]12CC[C@H]3NCO[C@H]3[C@H]1NCO2", "enthalpy_above_the_lowest_of_these_kj_per_mol": 27.8}
{"isomer": "FC(F)(F)[C@@H](c1ccccc1)[C@]12CC[C@@H]3NCO[C@@H]3[C@@H]1NCO2", "enthalpy_above_the_lowest_of_these_kj_per_mol": 36.7}

C6H11NO2 (±0.8 kJ/mol)

{"isomer": "C=C[C@@H](CO)O/C=C\\N", "enthalpy_above_the_lowest_of_these_kj_per_mol": 0.0}
{"isomer": "C=C[C@@H](CO)O/C=C/N", "enthalpy_above_the_lowest_of_these_kj_per_mol": 11.9}

C17H29N2P (±1.3 kJ/mol)

{"isomer": "CC(C)[C@@H]1CCC[C@](CCc2ccncn2)(P(C)C)C1", "enthalpy_above_the_lowest_of_these_kj_per_mol": 0.0}
{"isomer": "CC(C)[C@@H]1CCC[C@@](CCc2ccncn2)(P(C)C)C1", "enthalpy_above_the_lowest_of_these_kj_per_mol": 5.1}

C4H11NOSi (±1.4 kJ/mol)

{"isomer": "C=C(C)[SiH2]OCN", "enthalpy_above_the_lowest_of_these_kj_per_mol": 0.0}
{"isomer": "COCC/N=C/[SiH3]", "enthalpy_above_the_lowest_of_these_kj_per_mol": 199.4}
{"isomer": "CCC/C([SiH3])=N/O", "enthalpy_above_the_lowest_of_these_kj_per_mol": 208.7}
{"isomer": "COC[C@@H]1N[C@H]1[SiH3]", "enthalpy_above_the_lowest_of_these_kj_per_mol": 233.2}

C11H18OS (±2 kJ/mol)

{"isomer": "C1C[C@@H]2CCC[C@@]23CSCO[C@@H]3C1", "enthalpy_above_the_lowest_of_these_kj_per_mol": 0.0}
{"isomer": "C1CS[C@@]23CCOC[C@H]2CC[C@H]3C1", "enthalpy_above_the_lowest_of_these_kj_per_mol": 11.3}
{"isomer": "C[S@@](=O)[C@H]1C=C[C@H](C(C)(C)C)C=C1", "enthalpy_above_the_lowest_of_these_kj_per_mol": 128.7}

C10H16O3S (±1 kJ/mol)

{"isomer": "CO[C@@H]1O[C@H]1/C=C/[C@@H]1CSC[C@@H]1OC", "enthalpy_above_the_lowest_of_these_kj_per_mol": 0.0}
{"isomer": "CO[C@@H]1O[C@H]1/C=C/[C@H]1CSC[C@@H]1OC", "enthalpy_above_the_lowest_of_these_kj_per_mol": 0.5}
{"isomer": "CO[C@@H]1O[C@@H]1/C=C/[C@H]1CSC[C@@H]1OC", "enthalpy_above_the_lowest_of_these_kj_per_mol": 0.5}
{"isomer": "CO[C@@H]1O[C@@H]1/C=C\\[C@H]1CSC[C@@H]1OC", "enthalpy_above_the_lowest_of_these_kj_per_mol": 7.7}